# Computed conformers of O=C(N[C@H]1C[C@@H]2CS[C@@]2(C#C[N+](=O)[O-])O1)c1ncccn1 (gas phase, atoms numbered as in the SMILES, hydrogens last, machine-learned potential, ±0.4 kJ/mol)

conformer,shape,energy above the lowest (kJ/mol)
1,O1-C2-N3-C4 10°; C2-N3-C4-C5 -47°; O1-C2-C16-N17 -174°,0.00
2,O1-C2-N3-C4 -7°; C2-N3-C4-C5 80°; O1-C2-C16-N17 177°,3.60